## Computed electron affinities of radicals (gas phase, 298.15 K, ±2 kJ/mol)

radical,anion,electron affinity (kJ/mol)
c1cc2ccc3c(c2nn1)C[N]CC3,c1cc2ccc3c(c2nn1)C[N-]CC3,109
C1=Cc2ccncc2[N]1,c1cc2cc[n-]c2cn1,275
C1=Cc2ccnnc2[N]1,c1cc2cc[n-]c2nn1,301
C1=Cc2cnncc2[N]1,c1cc2cnncc2[n-]1,318
C1=N[N]c2nnccc21,c1cc2cn[n-]c2nn1,337